Computed tautomers (gas phase, 298.15 K, ±1.9 kJ/mol):

tautomer A: tautomer B | ΔH (A to B) (kJ/mol) | ΔG (A to B) (kJ/mol)
ONc1cnnnc1: O=NC1=CNNN=C1 | 105 | 105
ONc1cnnnc1: ON=c1cn[nH]nc1 | -34 | -35
CC(=O)NCOC(=O)CC(C)C: CC(O)=NCOC(O)=CC(C)C | 173 | 173
CC(=O)NCOC(=O)CC(C)C: C=C(O)NCOC(O)=CC(C)C | 222 | 225
CC(=O)NCOC(=O)CC(C)C: CC(O)=NCOC(=O)CC(C)C | 55 | 60
CC(=O)NCOC(=O)CC(C)C: C=C(O)NCOC(=O)CC(C)C | 107 | 109
C=C(C)C(CCF)N=O: C=C(C)C(CCF)=NO | -83 | -80
CC(C)(C)CNC(=O)C(N)Cc1ccccc1: CC(C)(C)CNC(O)C(N)=Cc1ccccc1 | 113 | 111
CC(C)(C)CNC(=O)C(N)Cc1ccccc1: CC(C)(C)CNC(O)=C(N)Cc1ccccc1 | 108 | 107
CC(C)(C)CNC(=O)C(N)Cc1ccccc1: CC(C)(C)CN=C(O)C(N)Cc1ccccc1 | 61 | 59
CC(C)(C)CNC(=O)C(N)Cc1ccccc1: CC(C)(C)CNC(O)C(=N)Cc1ccccc1 | 109 | 107
CS(=O)(=O)c1ccc(N)[nH]1: CS(=O)(=O)C1=NC(=N)CC1 | 41 | 40
CS(=O)(=O)c1ccc(N)[nH]1: CS(=O)(=O)C1=CCC(N)=N1 | 30 | 31
CS(=O)(=O)c1ccc(N)[nH]1: CS(=O)(=O)C1=CCC(=N)N1 | 45 | 47
CS(=O)(=O)c1ccc(N)[nH]1: CS(=O)(=O)C1=NC(N)=CC1 | 53 | 54
CC(=O)Nc1ccc(N=[N+]=[N-])cc1: C=C(O)Nc1ccc(N=[N+]=[N-])cc1 | 101 | 104
CC(=O)Nc1ccc(N=[N+]=[N-])cc1: CC(=O)N=C1C=CC(=N[NH+]=[N-])C=C1 | 265 | 264
CC(=O)Nc1ccc(N=[N+]=[N-])cc1: CC(O)=Nc1ccc(N=[N+]=[N-])cc1 | 41 | 43
CC(=O)Nc1ccc(N=[N+]=[N-])cc1: C=C(O)N=C1C=CC(=N[NH+]=[N-])C=C1 | 330 | 334
COc1ccncc1S: COC1C=CN=CC1=S | 156 | 156
ON=CC1CCSCC1: O=NCC1CCSCC1 | 64 | 64
CC(=O)CC(=O)CBr: CC(=O)C=C(O)CBr | -12 | -9
CC(=O)CC(=O)CBr: CC(O)=CC(O)=CBr | 44 | 49
CC(=O)CC(=O)CBr: CC(O)=CC(=O)CBr | -14 | -10
CC(=O)CC(=O)CBr: C=C(O)CC(O)=CBr | 78 | 83
O=CCC(=O)OCC(=O)O: O=CCC(=O)OC=C(O)O | 100 | 102
O=CCC(=O)OCC(=O)O: O=C(C=CO)OC=C(O)O | 95 | 96
O=CCC(=O)OCC(=O)O: O=C(O)COC(=O)C=CO | -1 | 6
CSCC=CCC(=O)N=[N+]=[N-]: CSCC=CC=C(O)N=[N+]=[N-] | 66 | 65
CC(C)(C)CC(=O)CCO: CC(C)(C)CC(O)=CCO | 43 | 42
CC(C)(C)CC(=O)CCO: CC(C)(C)C=C(O)CCO | 55 | 55